**Conformers, calculated (isolated molecules, atoms numbered as in the SMILES, hydrogens last, from a machine-learned potential, ±0.4 kJ/mol)**

N=C/C=C/C1CC1

conformer	shape	energy above the lowest (kJ/mol)
1	N1-C2-C3-C4 -179°; C3-C4-C5-C6 -12°	0.0
2	N1-C2-C3-C4 -180°; C3-C4-C5-C6 -13°	3.1
3	N1-C2-C3-C4 -9°; C3-C4-C5-C6 -11°	11.4
4	N1-C2-C3-C4 -30°; C3-C4-C5-C6 -16°	14.5
5	N1-C2-C3-C4 28°; C3-C4-C5-C6 -28°	16.1

N=C/C=C\C1CC1

conformer	shape	energy above the lowest (kJ/mol)
1	N1-C2-C3-C4 -2°; C3-C4-C5-C6 -146°	0.0
2	N1-C2-C3-C4 40°; C3-C4-C5-C6 155°	5.1
3	N1-C2-C3-C4 -179°; C3-C4-C5-C6 -75°	5.4
4	N1-C2-C3-C4 -180°; C3-C4-C5-C6 -36°	8.7
5	N1-C2-C3-C4 -27°; C3-C4-C5-C6 -51°	13.5

CC(C)C(F)(F)c1cc(S(=O)(=O)Nc2ncns2)ccc1/C=N/O

conformer	shape	energy above the lowest (kJ/mol)
1	C1-C2-C4-F5 -55°; C2-C4-C7-C8 -104°; C8-C9-S10-O11 -24°; C9-S10-N13-C14 -68°; S10-N13-C14-N15 146°	0.0
2	C1-C2-C4-F5 -64°; C2-C4-C7-C8 -108°; C8-C9-S10-O11 -167°; C9-S10-N13-C14 68°; S10-N13-C14-N15 -151°	4.4
3	C1-C2-C4-F5 178°; C2-C4-C7-C8 107°; C8-C9-S10-O11 21°; C9-S10-N13-C14 65°; S10-N13-C14-N15 -2°	15.5
4	C1-C2-C4-F5 -59°; C2-C4-C7-C8 7°; C8-C9-S10-O11 174°; C9-S10-N13-C14 79°; S10-N13-C14-N15 -152°	16.6
5	C1-C2-C4-F5 -179°; C2-C4-C7-C8 -108°; C8-C9-S10-O11 158°; C9-S10-N13-C14 -69°; S10-N13-C14-N15 9°	17.2

CS[C@H]1C[C@H](C2CC2)CCC1=O

conformer	shape	energy above the lowest (kJ/mol)
1	C1-S2-C3-C4 172°; C4-C5-C6-C7 154°	0.0
2	C1-S2-C3-C4 171°; C4-C5-C6-C7 -80°	7.6
3	C1-S2-C3-C4 170°; C4-C5-C6-C7 31°	8.1
4	C1-S2-C3-C4 77°; C4-C5-C6-C7 154°	10.6
5	C1-S2-C3-C4 172°; C4-C5-C6-C7 151°	13.8

OCCCOCCCl

conformer	shape	energy above the lowest (kJ/mol)
1	H9-O1-C2-C3 52°; O1-C2-C3-C4 -73°; C2-C3-C4-O5 61°; C3-C4-O5-C6 -175°; C4-O5-C6-C7 174°; hydrogen bond O1-H···O5 2.06 Å	0.0
2	H9-O1-C2-C3 -63°; O1-C2-C3-C4 75°; C2-C3-C4-O5 -55°; C3-C4-O5-C6 -76°; C4-O5-C6-C7 -174°; hydrogen bond O1-H···O5 2.21 Å	4.0
3	H9-O1-C2-C3 -45°; O1-C2-C3-C4 73°; C2-C3-C4-O5 -60°; C3-C4-O5-C6 -179°; C4-O5-C6-C7 -82°; hydrogen bond O1-H···O5 2.00 Å	4.7
4	H9-O1-C2-C3 49°; O1-C2-C3-C4 -73°; C2-C3-C4-O5 63°; C3-C4-O5-C6 177°; C4-O5-C6-C7 68°; hydrogen bond O1-H···O5 2.04 Å	4.8
5	H9-O1-C2-C3 -54°; O1-C2-C3-C4 68°; C2-C3-C4-O5 -60°; C3-C4-O5-C6 -75°; C4-O5-C6-C7 -166°; hydrogen bond O1-H···O5 2.05 Å	5.8

OCC[C@@H]1C=C[C@@H](F)C=C1

conformer	shape	energy above the lowest (kJ/mol)
1	H11-O1-C2-C3 64°; O1-C2-C3-C4 -73°; C2-C3-C4-C5 63°	0.0
2	H11-O1-C2-C3 -178°; O1-C2-C3-C4 -58°; C2-C3-C4-C5 -62°	1.2
3	H11-O1-C2-C3 -180°; O1-C2-C3-C4 -180°; C2-C3-C4-C5 63°	3.3
4	H11-O1-C2-C3 76°; O1-C2-C3-C4 -62°; C2-C3-C4-C5 -62°	5.3
5	H11-O1-C2-C3 -176°; O1-C2-C3-C4 -174°; C2-C3-C4-C5 -64°	5.7